Reaction thermochemistry (computed, gas phase, 298.15 K, machine-learned potential, ±0.8 kcal/mol):

reaction: heat of reaction (kcal/mol)
CCNS(=O)(=O)c1cccc(CO)c1 + nitric acid (O[N+](=O)[O-]) = CCNS(=O)(=O)c1cccc(CO)c1[N+](=O)[O-] + water (O): -25.5
CCNS(=O)(=O)c1cccc(CO)c1 = CCNS(=O)(=O)c1cccc(C=O)c1 + hydrogen ([H][H]): 14.8
CCNS(=O)(=O)c1cccc(CO)c1 + chlorine (ClCl) = O=S(=O)(NCCCl)c1cccc(CO)c1 + hydrogen chloride (Cl): -28.5
CCNS(=O)(=O)c1cccc(CO)c1 + chlorine (ClCl) = CCNS(=O)(=O)c1ccc(Cl)c(CO)c1 + hydrogen chloride (Cl): -29.3
CC(C)(C)CC(=O)OCCO + methane (C) = ethanol (CCO) + COC(=O)CC(C)(C)C: 6.2
CC(C)(C)CC(=O)OCCO + water (O) = CC(C)(C)CC(=O)O + ethylene glycol (OCCO): 4.4
CC(C)(C)CC(=O)OCCO = CC(C)(C)CC(=O)OCC=O + hydrogen ([H][H]): 19.9
CC(C)(C)CC(=O)OCCO + methane (C) = CCC(C)(C)C + O=COCCO: 10.9
CCc1nccc(NC(C)=O)n1 + chlorine (ClCl) = CCc1ncc(Cl)c(NC(C)=O)n1 + hydrogen chloride (Cl): -24.9
CCc1nccc(NC(C)=O)n1 + chlorine (ClCl) = CC(=O)Nc1ccnc(C(C)Cl)n1 + hydrogen chloride (Cl): -28.8
CCc1nccc(NC(C)=O)n1 + nitric acid (O[N+](=O)[O-]) = CCc1ncc([N+](=O)[O-])c(NC(C)=O)n1 + water (O): -23.5
CCc1nccc(NC(C)=O)n1 + chlorine (ClCl) = CCc1nccc(NC(=O)CCl)n1 + hydrogen chloride (Cl): -25.9
CC(=O)NCCCCCOC(C)=O + methane (C) = CCCCCOC(C)=O + N-methylacetamide (CNC(C)=O): 6.4
CC(=O)NCCCCCOC(C)=O + methane (C) = CCCCCNC(C)=O + methyl acetate (COC(C)=O): 6.9
CC(=O)NCCCCCOC(C)=O + chlorine (ClCl) = CC(=O)NCCC(Cl)CCOC(C)=O + hydrogen chloride (Cl): -33.2
CC(=O)NCCCCCOC(C)=O + water (O) = CC(=O)NCCCCCO + acetic acid (CC(=O)O): 3.9
CS(=O)(=O)COC(=O)C(N)c1ccccc1 + nitric acid (O[N+](=O)[O-]) = CS(=O)(=O)COC(=O)C(N)c1ccc([N+](=O)[O-])cc1 + water (O): -29.2
CS(=O)(=O)COC(=O)C(N)c1ccccc1 + chlorine (ClCl) = CS(=O)(=O)COC(=O)C(N)c1ccc(Cl)cc1 + hydrogen chloride (Cl): -29.8
CS(=O)(=O)COC(=O)C(N)c1ccccc1 + nitric acid (O[N+](=O)[O-]) = CS(=O)(=O)COC(=O)C(N)c1ccccc1[N+](=O)[O-] + water (O): -28.9
CS(=O)(=O)COC(=O)C(N)c1ccccc1 + chlorine (ClCl) = CS(=O)(=O)C(Cl)OC(=O)C(N)c1ccccc1 + hydrogen chloride (Cl): -25.8
FC(F)(F)On1ccnn1 + chlorine (ClCl) = FC(F)(F)On1cc(Cl)nn1 + hydrogen chloride (Cl): -25.1
FC(F)(F)On1ccnn1 + chlorine (ClCl) = FC(F)(F)On1nncc1Cl + hydrogen chloride (Cl): -22.8
FC(F)(F)On1ccnn1 + nitric acid (O[N+](=O)[O-]) = O=[N+]([O-])c1cn(OC(F)(F)F)nn1 + water (O): -22.0
FC(F)(F)On1ccnn1 + nitric acid (O[N+](=O)[O-]) = O=[N+]([O-])c1cnnn1OC(F)(F)F + water (O): -16.2
N#CC1CC1C=Cc1ccco1 + nitric acid (O[N+](=O)[O-]) = N#CC1CC1C=Cc1occc1[N+](=O)[O-] + water (O): -27.2
N#CC1CC1C=Cc1ccco1 + hydrogen chloride (Cl) = N#CC1CC1C(Cl)Cc1ccco1: -12.3
N#CC1CC1C=Cc1ccco1 + hydrogen chloride (Cl) = N#CC1CC1CC(Cl)c1ccco1: -11.2
N#CC1CC1C=Cc1ccco1 + chlorine (ClCl) = N#CC1CC1C=Cc1occc1Cl + hydrogen chloride (Cl): -26.8
CCC1CCCC(c2ccccc2)O1 + chlorine (ClCl) = CCC1(Cl)CCCC(c2ccccc2)O1 + hydrogen chloride (Cl): -35.5
CCC1CCCC(c2ccccc2)O1 + chlorine (ClCl) = CCC1CCCC(c2ccccc2Cl)O1 + hydrogen chloride (Cl): -30.1
CCC1CCCC(c2ccccc2)O1 + methane (C) = ethane (CC) + CC1CCCC(c2ccccc2)O1: 2.8
CCC1CCCC(c2ccccc2)O1 + chlorine (ClCl) = CCC1CC(Cl)CC(c2ccccc2)O1 + hydrogen chloride (Cl): -31.0
Nc1ccc(C2CCC(F)C2=O)cc1 + methylamine (CN) = CN=C1C(F)CCC1c1ccc(N)cc1 + water (O): -5.0
Nc1ccc(C2CCC(F)C2=O)cc1 + chlorine (ClCl) = Nc1ccc(C2(Cl)CCC(F)C2=O)cc1 + hydrogen chloride (Cl): -28.4
Nc1ccc(C2CCC(F)C2=O)cc1 + chlorine (ClCl) = Nc1ccc(C2CCC(F)C2=O)cc1Cl + hydrogen chloride (Cl): -30.6
Nc1ccc(C2CCC(F)C2=O)cc1 + hydrogen ([H][H]) = Nc1ccc(C2CCC(F)C2O)cc1: -18.2
OCCC1CCC2CCOCC2C1 = O=CCC1CCC2CCOCC2C1 + hydrogen ([H][H]): 19.6
OCCC1CCC2CCOCC2C1 + chlorine (ClCl) = OCCC1CCC2(Cl)CCOCC2C1 + hydrogen chloride (Cl): -31.3
OCCC1CCC2CCOCC2C1 + chlorine (ClCl) = OCCC1CCC2CCOCC2C1Cl + hydrogen chloride (Cl): -30.3
OCCC1CCC2CCOCC2C1 = C=CC1CCC2CCOCC2C1 + water (O): 8.0
NCCOC(=O)C(O)CO = NCCOC(=O)C(=O)CO + hydrogen ([H][H]): 22.1
NCCOC(=O)C(O)CO + chlorine (ClCl) = NC(Cl)COC(=O)C(O)CO + hydrogen chloride (Cl): -33.6
NCCOC(=O)C(O)CO = C=C(O)C(=O)OCCN + water (O): 4.1
NCCOC(=O)C(O)CO + methane (C) = ethanol (CCO) + NCCOC(=O)CO: 7.3